Conformers of C#CC[C@H]1C=C(CO)C1, calculated (isolated molecules, atoms numbered as in the SMILES, hydrogens last, machine-learned potential, ±0.4 kJ/mol)

| conformer | shape | relative energy (kJ/mol) |
| --- | --- | --- |
| 1 | C2-C3-C4-C5 -50°; C5-C6-C7-O8 118°; C6-C7-O8-H17 -47° | 0.00 |
| 2 | C2-C3-C4-C5 70°; C5-C6-C7-O8 -3°; C6-C7-O8-H17 -54° | 0.20 |
| 3 | C2-C3-C4-C5 69°; C5-C6-C7-O8 -120°; C6-C7-O8-H17 57° | 0.59 |
| 4 | C2-C3-C4-C5 -170°; C5-C6-C7-O8 130°; C6-C7-O8-H17 172° | 3.95 |
| 5 | C2-C3-C4-C5 70°; C5-C6-C7-O8 -127°; C6-C7-O8-H17 -172° | 4.39 |